Conformers (computed, isolated molecules, atoms numbered as in the SMILES, hydrogens last, machine-learned potential, ±0.1 kcal/mol):

**CC#C/C=C\C=N\C(C)(C)C**

conformer	shape	ΔE (kcal/mol)
1	C4-C5-C6-N7 180°; C6-N7-C8-C9 180°	0.00
2	C4-C5-C6-N7 180°; C6-N7-C8-C9 -180°	0.00
3	C4-C5-C6-N7 9°; C6-N7-C8-C9 -120°	3.94

**CC#C/C=C\C=N/C(F)F**

conformer	shape	ΔE (kcal/mol)
1	C4-C5-C6-N7 -178°; C6-N7-C8-F9 -64°	0.00
2	C4-C5-C6-N7 -180°; C6-N7-C8-F9 60°	0.58
3	C4-C5-C6-N7 57°; C6-N7-C8-F9 -128°	3.25
4	C4-C5-C6-N7 -65°; C6-N7-C8-F9 -59°	4.31

17
CC#C/C=C\C=N/C(F)F conformer 1, 0.00 kcal/mol
C 3.1694 2.2590 -0.2453
C 1.8501 1.8011 0.1724
C 0.7574 1.4130 0.5155
C -0.5314 0.9954 0.9466
C -1.1466 -0.1388 0.5530
C -0.5255 -1.0606 -0.3901
N -1.0071 -2.1414 -0.8788
C -2.3198 -2.5243 -0.4890
F -2.3814 -2.7931 0.8451
F -2.6428 -3.6646 -1.1264
H 3.6105 1.5644 -0.9571
H 3.8337 2.3395 0.6131
H 3.1019 3.2377 -0.7163
H -1.0390 1.6480 1.6451
H -2.1201 -0.3675 0.9596
H 0.4719 -0.7884 -0.7232
H -3.0812 -1.7795 -0.7242

17
CC#C/C=C\C=N/C(F)F conformer 2, 0.58 kcal/mol
C -3.5495 1.5216 -0.5604
C -2.4698 0.5426 -0.5305
C -1.5694 -0.2639 -0.4979
C -0.5503 -1.2556 -0.4771
C 0.7231 -1.0551 -0.0800
C 1.1789 0.2506 0.3786
N 2.3416 0.6066 0.7848
C 3.3856 -0.3652 0.8194
F 3.6254 -0.8903 -0.4136
F 3.0735 -1.4085 1.6361
H -3.9270 1.7020 0.4446
H -3.1989 2.4680 -0.9672
H -4.3729 1.1661 -1.1763
H -0.8389 -2.2441 -0.8109
H 1.4150 -1.8815 -0.1031
H 0.4238 1.0321 0.3743
H 4.3098 0.0745 1.1791

17
CC#C/C=C\C=N/C(F)F conformer 3, 3.25 kcal/mol
C 1.1871 0.0615 -2.7046
C 0.0869 0.2460 -1.7683
C -0.7961 0.3859 -0.9547
C -1.7914 0.5577 0.0439
C -1.7858 -0.0666 1.2350
C -0.8162 -1.0914 1.6763
N 0.4542 -1.0513 1.7723
C 1.1400 0.1673 1.4885
F 2.1189 -0.0992 0.5957
F 1.7377 0.5668 2.6345
H 1.3672 0.9722 -3.2722
H 0.9635 -0.7407 -3.4057
H 2.0933 -0.1963 -2.1596
H -2.6095 1.2290 -0.1826
H -2.6230 0.0940 1.9027
H -1.2722 -2.0295 1.9887
H 0.5452 0.9947 1.1102

17
CC#C/C=C\C=N/C(F)F conformer 4, 4.31 kcal/mol
C 2.9849 0.7751 0.0879
C 1.6639 0.5235 0.6514
C 0.5636 0.3045 1.1033
C -0.7361 0.0663 1.6311
C -1.6480 -0.7427 1.0690
C -1.4274 -1.5490 -0.1514
N -1.2173 -1.1632 -1.3467
C -1.2187 0.2378 -1.6220
F -2.4137 0.7949 -1.2910
F -1.0720 0.4026 -2.9524
H 3.6860 0.0033 0.4003
H 2.9416 0.7745 -0.9997
H 3.3668 1.7390 0.4174
H -0.9885 0.5720 2.5538
H -2.5930 -0.8937 1.5754
H -1.4692 -2.6273 -0.0081
H -0.4229 0.7824 -1.1184

**CC#C/C=C\C=N\C(F)F**

conformer	shape	ΔE (kcal/mol)
1	C4-C5-C6-N7 180°; C6-N7-C8-F9 129°	0.00
2	C4-C5-C6-N7 -180°; C6-N7-C8-F9 60°	1.85
3	C4-C5-C6-N7 180°; C6-N7-C8-F9 59°	1.86
4	C4-C5-C6-N7 -7°; C6-N7-C8-F9 -13°	4.44

17
CC#C/C=C\C=N\C(F)F conformer 1, 0.00 kcal/mol
C 2.5356 0.3595 -2.4887
C 2.0592 -0.1914 -1.2258
C 1.6581 -0.6424 -0.1779
C 1.2209 -1.1957 1.0574
C 0.0132 -0.9719 1.6113
C -0.9905 -0.1262 0.9929
N -2.1186 0.0469 1.5674
C -3.0727 0.8835 0.9344
F -4.2421 0.2150 0.8538
F -2.7516 1.2449 -0.3410
H 3.2904 -0.2886 -2.9293
H 1.7156 0.4643 -3.1963
H 2.9781 1.3418 -2.3322
H 1.9209 -1.8409 1.5721
H -0.2473 -1.4310 2.5540
H -0.7415 0.3368 0.0397
H -3.2277 1.7952 1.5081

17
CC#C/C=C\C=N\C(F)F conformer 2, 1.85 kcal/mol
C 2.6242 -1.5686 1.7427
C 1.5083 -0.6312 1.7088
C 0.5777 0.1398 1.6655
C -0.5107 1.0550 1.6482
C -1.2827 1.3032 0.5714
C -1.0815 0.6517 -0.7064
N -1.8455 0.9274 -1.6970
C -1.5428 0.2158 -2.8999
F -1.6416 -1.1264 -2.7111
F -0.2672 0.4551 -3.3036
H 2.7298 -2.0732 0.7845
H 2.4670 -2.3221 2.5120
H 3.5549 -1.0484 1.9609
H -0.7178 1.5785 2.5723
H -2.0938 2.0143 0.6335
H -0.2653 -0.0681 -0.7769
H -2.2131 0.4971 -3.7047

17
CC#C/C=C\C=N\C(F)F conformer 3, 1.86 kcal/mol
C -3.1380 -1.1280 1.1124
C -2.0819 -1.1190 0.1074
C -1.1938 -1.1003 -0.7131
C -0.1651 -1.0984 -1.6949
C 0.9789 -0.3913 -1.6004
C 1.2874 0.4572 -0.4680
N 2.3926 1.1039 -0.4312
C 2.5765 1.9044 0.7396
F 2.5387 1.1424 1.8644
F 1.5839 2.8246 0.8642
H -3.9652 -1.7605 0.7980
H -2.7572 -1.5048 2.0599
H -3.5174 -0.1210 1.2749
H -0.3288 -1.7127 -2.5707
H 1.7166 -0.4387 -2.3885
H 0.5472 0.5135 0.3309
H 3.5256 2.4286 0.7150

17
CC#C/C=C\C=N\C(F)F conformer 4, 4.44 kcal/mol
C -0.2908 2.4578 2.1156
C -0.7430 1.1555 1.6474
C -1.0691 0.0760 1.2108
C -1.5047 -1.1983 0.7750
C -1.0134 -1.9115 -0.2593
C 0.0686 -1.5252 -1.1569
N 0.6112 -0.3699 -1.1354
C 1.6512 -0.1016 -2.0577
F 2.1459 -1.2026 -2.6951
F 2.6897 0.4417 -1.3867
H 0.2982 2.9548 1.3470
H 0.3300 2.3464 3.0030
H -1.1364 3.0931 2.3724
H -2.3093 -1.6428 1.3478
H -1.4465 -2.8844 -0.4458
H 0.3973 -2.2890 -1.8608
H 1.3211 0.6001 -2.8212

**CC#C/C=C/C=N\CC(=O)O**

conformer	shape	ΔE (kcal/mol)
1	C4-C5-C6-N7 -180°; C6-N7-C8-C9 180°; N7-C8-C9-O10 -180°; C8-C9-O11-H20 0°; hydrogen bond O11-H···N7 1.91 Å	0.00
2	C4-C5-C6-N7 180°; C6-N7-C8-C9 -179°; N7-C8-C9-O10 180°; C8-C9-O11-H20 0°; hydrogen bond O11-H···N7 1.91 Å	0.01
3	C4-C5-C6-N7 177°; C6-N7-C8-C9 77°; N7-C8-C9-O10 -23°; C8-C9-O11-H20 177°	2.68
4	C4-C5-C6-N7 -178°; C6-N7-C8-C9 -93°; N7-C8-C9-O10 -138°; C8-C9-O11-H20 178°	3.75